Electron affinities of radicals, computed (gas phase, 298.15 K, ±0.5 kcal/mol)

radical,anion,electron affinity (kcal/mol)
CC(C)C1(C([O])=O)CCC1,CC(C)C1(C(=O)[O-])CCC1,79.6
[O]CCOC(=O)c1cccc(Br)c1,O=C(OCC[O-])c1cccc(Br)c1,53.2
[NH]Cc1nc(C2CC2)c[nH]1,[NH-]Cc1nc(C2CC2)c[nH]1,31.1
NCC1=NC(C2CC2)=C[N]1,NCc1nc(C2CC2)c[n-]1,56.5
C=CC1C[C](C(=O)OC)CO1,C=CC1C[C-](C(=O)OC)CO1,39.1
[O]c1cc(C2CC2)on1,[O-]c1cc(C2CC2)on1,59.0